Conformers, calculated (isolated molecules, atoms numbered as in the SMILES, hydrogens last, ±0.1 kcal/mol)

**CSc1ncc(C(=O)O)cn1**

conformer: shape, relative energy (kcal/mol)
- 1: C1-S2-C3-N4 -180°; C5-C6-C7-O8 -180°; C6-C7-O9-H16 180°, 0.00
- 2: C1-S2-C3-N4 0°; C5-C6-C7-O8 -180°; C6-C7-O9-H16 180°, 0.04
- 3: C1-S2-C3-N4 -180°; C5-C6-C7-O8 165°; C6-C7-O9-H16 -6°, 6.86

**C#Cc1ccc([C@@H](C)CP(C)C)c(OCBr)n1**

- 1: C5-C6-C7-C8 -23°; C6-C7-C9-P10 -58°; C7-C9-P10-C11 -167°; C6-C13-O14-C15 172°; C13-O14-C15-Br16 -81°, 0.00
- 2: C5-C6-C7-C8 -21°; C6-C7-C9-P10 160°; C7-C9-P10-C11 -80°; C6-C13-O14-C15 165°; C13-O14-C15-Br16 -80°, 0.18
- 3: C5-C6-C7-C8 -22°; C6-C7-C9-P10 -55°; C7-C9-P10-C11 93°; C6-C13-O14-C15 -171°; C13-O14-C15-Br16 79°, 0.77
- 4: C5-C6-C7-C8 -19°; C6-C7-C9-P10 161°; C7-C9-P10-C11 179°; C6-C13-O14-C15 -169°; C13-O14-C15-Br16 80°, 1.03
- 5: C5-C6-C7-C8 115°; C6-C7-C9-P10 54°; C7-C9-P10-C11 179°; C6-C13-O14-C15 -161°; C13-O14-C15-Br16 80°, 1.33

**COc1ccc(CC(=O)CC(C)C)cc1**

- 1: C1-O2-C3-C4 -179°; C5-C6-C7-C8 112°; C6-C7-C8-O9 102°; C7-C8-C10-C11 151°; C8-C10-C11-C12 -67°, 0.00
- 2: C1-O2-C3-C4 -1°; C5-C6-C7-C8 113°; C6-C7-C8-O9 103°; C7-C8-C10-C11 155°; C8-C10-C11-C12 -67°, 0.05
- 3: C1-O2-C3-C4 -1°; C5-C6-C7-C8 115°; C6-C7-C8-O9 109°; C7-C8-C10-C11 -172°; C8-C10-C11-C12 70°, 0.71
- 4: C1-O2-C3-C4 180°; C5-C6-C7-C8 105°; C6-C7-C8-O9 119°; C7-C8-C10-C11 -166°; C8-C10-C11-C12 -169°, 0.71
- 5: C1-O2-C3-C4 -179°; C5-C6-C7-C8 109°; C6-C7-C8-O9 121°; C7-C8-C10-C11 -63°; C8-C10-C11-C12 179°, 1.01

**CC(C)(C)c1ccnc(C(F)(F)F)c1**

- 1: C1-C2-C5-C6 -180°; N8-C9-C10-F11 118°, 0.00
- 2: C1-C2-C5-C6 0°; N8-C9-C10-F11 111°, 0.00

**O=C(O)c1nc(CO)cs1**

- 1: O1-C2-O3-H11 -180°; O1-C2-C4-N5 180°; N5-C6-C7-O8 -179°; C6-C7-O8-H14 -178°; hydrogen bond O3-H···N5 2.11 Å, 0.00
- 2: O1-C2-O3-H11 180°; O1-C2-C4-N5 180°; N5-C6-C7-O8 -61°; C6-C7-O8-H14 57°; hydrogen bond O3-H···N5 2.13 Å, 0.32
- 3: O1-C2-O3-H11 0°; O1-C2-C4-N5 -178°; N5-C6-C7-O8 -51°; C6-C7-O8-H14 49°, 1.47
- 4: O1-C2-O3-H11 0°; O1-C2-C4-N5 -180°; N5-C6-C7-O8 180°; C6-C7-O8-H14 180°, 1.90

**C=C[C@@H](N)C(=O)NCS**

- 1: C1-C2-C3-N4 11°; C2-C3-N4-H14 42°; C2-C3-C5-O6 33°; C3-C5-N7-C8 176°; C5-N7-C8-S9 -76°, 0.00
- 2: C1-C2-C3-N4 -7°; C2-C3-N4-H14 -167°; C2-C3-C5-O6 73°; C3-C5-N7-C8 170°; C5-N7-C8-S9 -76°, 0.01
- 3: C1-C2-C3-N4 131°; C2-C3-N4-H14 -166°; C2-C3-C5-O6 88°; C3-C5-N7-C8 -175°; C5-N7-C8-S9 75°, 0.36
- 4: C1-C2-C3-N4 129°; C2-C3-N4-H14 -167°; C2-C3-C5-O6 79°; C3-C5-N7-C8 170°; C5-N7-C8-S9 -75°, 0.44
- 5: C1-C2-C3-N4 112°; C2-C3-N4-H14 -68°; C2-C3-C5-O6 38°; C3-C5-N7-C8 -171°; C5-N7-C8-S9 74°, 1.17